Conformers (calculated, gas phase, atoms numbered as in the SMILES, hydrogens last, ±0.4 kJ/mol)

C=C/C=C(/CC#N)C(=O)[N+](=O)[O-]

conformer: shape | ΔE (kJ/mol)
1: C1-C2-C3-C4 -179°; C3-C4-C5-C6 0°; C3-C4-C8-O9 -178°; C4-C8-N10-O11 -94° | 0.00
2: C1-C2-C3-C4 -179°; C3-C4-C5-C6 127°; C3-C4-C8-O9 -23°; C4-C8-N10-O11 141° | 6.76
3: C1-C2-C3-C4 178°; C3-C4-C5-C6 108°; C3-C4-C8-O9 172°; C4-C8-N10-O11 -79° | 8.40
4: C1-C2-C3-C4 -47°; C3-C4-C5-C6 2°; C3-C4-C8-O9 149°; C4-C8-N10-O11 141° | 10.43

C=C/C=C(\CC#N)C(=O)[N+](=O)[O-]

1: C1-C2-C3-C4 179°; C3-C4-C5-C6 65°; C3-C4-C8-O9 -179°; C4-C8-N10-O11 -89° | 0.00
2: C1-C2-C3-C4 179°; C3-C4-C5-C6 74°; C3-C4-C8-O9 6°; C4-C8-N10-O11 -114° | 9.34
3: C1-C2-C3-C4 178°; C3-C4-C5-C6 68°; C3-C4-C8-O9 -2°; C4-C8-N10-O11 96° | 9.63
4: C1-C2-C3-C4 179°; C3-C4-C5-C6 126°; C3-C4-C8-O9 -13°; C4-C8-N10-O11 -47° | 11.37